Calculated reaction thermochemistry (isolated molecules, 298.15 K, from a machine-learned potential, ±0.9 kcal/mol)

| reaction | ΔH (kcal/mol) | ΔG (kcal/mol) | log10 K |
| --- | --- | --- | --- |
| C=Cc1cccnn1 + CC12COCC1CSCN2 → C(=CC12COCC1CSCN2)c1cccnn1 + C | -5.2 | -2.4 | 1.8 |
| ClC1NC2(C=Cc3cccnn3)COCC2CS1 + Cl → C(=CC12COCC1CSCN2)c1cccnn1 + ClCl | 27.4 | 27.1 | -19.8 |